Reaction thermochemistry (computed, isolated molecules, 298.15 K, ±0.6 kcal/mol)

reaction	type	heat of reaction (kcal/mol)
CS(=O)c1ccno1 + ClCl (chlorine) = CS(=O)c1oncc1Cl + Cl (hydrogen chloride)	chlorination of the aromatic ring	-21.8
CS(=O)c1ccno1 + ClCl (chlorine) = CS(=O)c1cc(Cl)no1 + Cl (hydrogen chloride)	chlorination of the aromatic ring	-25.5
CS(=O)c1ccno1 + ClCl (chlorine) = O=S(CCl)c1ccno1 + Cl (hydrogen chloride)	chlorination of a saturated carbon	-23.4
CS(=O)c1ccno1 + O[N+](=O)[O-] (nitric acid) = CS(=O)c1cc([N+](=O)[O-])no1 + O (water)	nitration of the aromatic ring with nitric acid	-19.7
CS(=O)c1ccno1 + O[N+](=O)[O-] (nitric acid) = CS(=O)c1oncc1[N+](=O)[O-] + O (water)	nitration of the aromatic ring with nitric acid	-20.8
C=CCC=C[N+](=O)[O-] + BrBr (bromine) = O=[N+]([O-])C=CCC(Br)CBr	addition of bromine to the C=C bond	-28.8
C=CCC=C[N+](=O)[O-] + [H][H] (hydrogen) = CCCC=C[N+](=O)[O-]	hydrogenation of the C=C bond	-30.8
C=CCC=C[N+](=O)[O-] + 3 [H][H] (hydrogen) = C=CCC=CN + 2 O (water)	reduction of the nitro group with hydrogen	-108.9
C=CCC=C[N+](=O)[O-] + O (water) = O=[N+]([O-])C=CCCCO	addition of water to the C=C bond	-9.0
C=CCC=C[N+](=O)[O-] + [H][H] (hydrogen) = C=CCCC[N+](=O)[O-]	hydrogenation of the C=C bond	-30.5
C=CCC=C[N+](=O)[O-] + Br (hydrogen bromide) = C=CCCC(Br)[N+](=O)[O-]	addition of hydrogen bromide to the C=C bond	-13.5
C=CCC=C[N+](=O)[O-] + ClCl (chlorine) = C=CC(Cl)C=C[N+](=O)[O-] + Cl (hydrogen chloride)	chlorination of a saturated carbon	-27.2
C=CCC=C[N+](=O)[O-] + O (water) = C=CCCC(O)[N+](=O)[O-]	addition of water to the C=C bond	-14.6